# Isomers (calculated, isolated molecules, 298.15 K)

## C6H12N2O3 (±0.2 kcal/mol)

isomer                                relative enthalpy (kcal/mol)
CN(C)[C@@H]1CO[C@@H]([N+](=O)[O-])C1  0.0
CN(C)[C@@H]1CO[C@H]([N+](=O)[O-])C1   1.0

## C11H11NO2 (±0.2 kcal/mol)

isomer                                    relative enthalpy (kcal/mol)
O=[N+]([O-])[C@@H]1C[C@H]1/C=C/c1ccccc1   0.0
O=[N+]([O-])[C@@H]1C[C@H]1/C=C\c1ccccc1   0.7
O=[N+]([O-])[C@@H]1C[C@@H]1/C=C\c1ccccc1  2.1
O=[N+]([O-])[C@@H]1C[C@@H]1/C=C/c1ccccc1  2.3

## C10H14O (±0.5 kcal/mol)

isomer                             relative enthalpy (kcal/mol)
CCc1ccccc1CCO                      0.0
C=CC[C@@H]1C[C@@H]1/C=C/[C@H]1CO1  75.8

## C5H6F3NO2 (±0.2 kcal/mol)

isomer                     relative enthalpy (kcal/mol)
FC(F)(F)OC/N=C/[C@@H]1CO1  0.0
FC(F)(F)OC/N=C\[C@@H]1CO1  6.0

## C14H20N6OS (±0.9 kcal/mol)

isomer                                                           relative enthalpy (kcal/mol)
CCc1nc[nH]c1OC[C@@H]1CCC[C@@H](/C=N/c2csnn2)N1                   0.0
CN[C@@H]1C[C@@H](C#N)CS[C@@H](/N=N/[C@]2(C#N)CC[C@@H]2C(N)=O)C1  9.9
N#C/C(S)=C/n1nnnc1OCN[C@@]12CCCC[C@@H]1CCC2                      12.3

## C5H8N2 (±0.3 kcal/mol)

isomer             relative enthalpy (kcal/mol)
CCc1cnc[nH]1       0.0
CC/N=C/CC#N        19.1
N=C=NCC1CC1        38.1
[N-]=[N+]=CC1CCC1  58.4
C#C/C=N/CCN        58.9
[N-]=[N+]=CCC1CC1  61.5

## C12H13BN2O2 (±0.3 kcal/mol)

isomer                           relative enthalpy (kcal/mol)
OB(O)c1c[nH]c(/C=C/Cc2ccncc2)c1  0.0
OB(O)c1c[nH]c(/C=C\Cc2ccncc2)c1  2.0

## C4H9NO2 (±0.17 kcal/mol)

isomer        relative enthalpy (kcal/mol)
CC/C(CO)=N\O  0.0
CC/C(CO)=N/O  1.1